**Conformers, computed (gas phase, atoms numbered as in the SMILES, hydrogens last, machine-learned potential, ±0.1 kcal/mol)**

CC(C)CC(=O)CCO:

conformer: shape, ΔE (kcal/mol)
1: C1-C2-C4-C5 -170°; C2-C4-C5-O6 14°; C4-C5-C7-C8 -180°; C5-C7-C8-O9 63°; C7-C8-O9-H23 -67°; hydrogen bond O9-H···O6 2.17 Å, 0.00
2: C1-C2-C4-C5 173°; C2-C4-C5-O6 98°; C4-C5-C7-C8 171°; C5-C7-C8-O9 63°; C7-C8-O9-H23 -64°; hydrogen bond O9-H···O6 2.12 Å, 0.57
3: C1-C2-C4-C5 58°; C2-C4-C5-O6 77°; C4-C5-C7-C8 172°; C5-C7-C8-O9 64°; C7-C8-O9-H23 -64°; hydrogen bond O9-H···O6 2.13 Å, 1.44
4: C1-C2-C4-C5 -62°; C2-C4-C5-O6 -3°; C4-C5-C7-C8 174°; C5-C7-C8-O9 64°; C7-C8-O9-H23 -66°; hydrogen bond O9-H···O6 2.15 Å, 1.46
5: C1-C2-C4-C5 68°; C2-C4-C5-O6 13°; C4-C5-C7-C8 -176°; C5-C7-C8-O9 180°; C7-C8-O9-H23 179°, 2.56

CC(C)CC(=O)S(C)(=O)=O:

1: C1-C2-C4-C5 69°; C2-C4-C5-O6 8°; C4-C5-S7-C8 -179°, 0.00
2: C1-C2-C4-C5 -65°; C2-C4-C5-O6 -50°; C4-C5-S7-C8 178°, 0.30
3: C1-C2-C4-C5 -58°; C2-C4-C5-O6 104°; C4-C5-S7-C8 -172°, 0.42
4: C1-C2-C4-C5 -63°; C2-C4-C5-O6 91°; C4-C5-S7-C8 178°, 0.43

CC(C)CC(=O)[N+](=O)[O-]:

1: C1-C2-C4-C5 -168°; C2-C4-C5-O6 8°; C4-C5-N7-O8 175°, 0.00
2: C1-C2-C4-C5 -58°; C2-C4-C5-O6 111°; C4-C5-N7-O8 -26°, 0.16
3: C1-C2-C4-C5 -177°; C2-C4-C5-O6 80°; C4-C5-N7-O8 -16°, 0.90
4: C1-C2-C4-C5 63°; C2-C4-C5-O6 0°; C4-C5-N7-O8 -1°, 1.04
5: C1-C2-C4-C5 60°; C2-C4-C5-O6 86°; C4-C5-N7-O8 -22°, 1.22

CC(C)CC(=O)[SiH3]:

1: C1-C2-C4-C5 -63°; C2-C4-C5-O6 122°, 0.00
2: C1-C2-C4-C5 70°; C2-C4-C5-O6 9°, 0.06
3: C1-C2-C4-C5 60°; C2-C4-C5-O6 92°, 1.48
4: C1-C2-C4-C5 -63°; C2-C4-C5-O6 0°, 1.50

CC(C)CC(=O)c1ccc(C(F)(F)F)cc1:

1: C1-C2-C4-C5 -167°; C2-C4-C5-O6 8°; C4-C5-C7-C8 179°; C9-C10-C11-F12 -35°, 0.00
2: C1-C2-C4-C5 -175°; C2-C4-C5-O6 -103°; C4-C5-C7-C8 -173°; C9-C10-C11-F12 155°, 0.37
3: C1-C2-C4-C5 -175°; C2-C4-C5-O6 -105°; C4-C5-C7-C8 -172°; C9-C10-C11-F12 -16°, 0.40
4: C1-C2-C4-C5 -174°; C2-C4-C5-O6 68°; C4-C5-C7-C8 -171°; C9-C10-C11-F12 34°, 1.02

CC(C)CC(=O)c1ccco1:

1: C1-C2-C4-C5 167°; C2-C4-C5-O6 -10°; C4-C5-C7-C8 179°, 0.00
2: C1-C2-C4-C5 -63°; C2-C4-C5-O6 101°; C4-C5-C7-C8 175°, 0.22
3: C1-C2-C4-C5 -173°; C2-C4-C5-O6 73°; C4-C5-C7-C8 177°, 0.43
4: C1-C2-C4-C5 62°; C2-C4-C5-O6 83°; C4-C5-C7-C8 175°, 1.15
5: C1-C2-C4-C5 168°; C2-C4-C5-O6 -11°; C4-C5-C7-C8 -1°, 1.15